# Conformers, calculated (gas phase, atoms numbered as in the SMILES, hydrogens last, ±0.1 kcal/mol)

## CC[C@@H]1C[C@H](C(N)=O)CCO1

| conformer | shape | energy above the lowest (kcal/mol) |
| --- | --- | --- |
| 1 | C1-C2-C3-C4 -178°; C4-C5-C6-N7 113°; C5-C6-N7-H21 179°; C2 on C3 equatorial; C6 on C5 equatorial | 0.00 |
| 2 | C1-C2-C3-C4 -65°; C4-C5-C6-N7 115°; C5-C6-N7-H21 -179°; C2 on C3 equatorial; C6 on C5 equatorial | 0.54 |
| 3 | C1-C2-C3-C4 62°; C4-C5-C6-N7 118°; C5-C6-N7-H21 179°; C2 on C3 equatorial; C6 on C5 equatorial | 0.79 |
| 4 | C1-C2-C3-C4 62°; C4-C5-C6-N7 -63°; C5-C6-N7-H21 -3°; C2 on C3 equatorial; C6 on C5 equatorial | 1.84 |

## COC(=O)[C@@H]1O[C@@H]1c1ccc(C)cc1

| conformer | shape | energy above the lowest (kcal/mol) |
| --- | --- | --- |
| 1 | C1-O2-C3-O4 1°; O2-C3-C5-O6 -180°; O6-C7-C8-C9 171° | 0.00 |
| 2 | C1-O2-C3-O4 -3°; O2-C3-C5-O6 0°; O6-C7-C8-C9 4° | 0.30 |
| 3 | C1-O2-C3-O4 -3°; O2-C3-C5-O6 2°; O6-C7-C8-C9 5° | 0.31 |
| 4 | C1-O2-C3-O4 173°; O2-C3-C5-O6 164°; O6-C7-C8-C9 168° | 7.32 |